A relaxed molecule: calculated positions (pm); atoms in the order of the SMILES, hydrogens last

C1: at (86.6, -280.7, -46.8)
C2: at (-14.5, -217.5, -141.9)
C3: at (-48.7, -74.4, -104.5)
Cl4: at (-149.4, -3.5, -236.5)
C5: at (-122.7, -61.4, 27.3)
C6: at (-152.2, 83.1, 68.2)
C7: at (-29.0, 164.8, 80.1)
C8: at (21.2, 269.5, 9.9)
C9: at (148.6, 300.4, 67.9)
C10: at (166.1, 211.8, 168.7)
O11: at (59.2, 128.0, 177.9)
H12: at (46.2, -292.8, 53.6)
H13: at (115.5, -379.2, -82.9)
H14: at (176.9, -219.9, -39.7)
H15: at (-106.5, -276.1, -144.4)
H16: at (25.8, -217.5, -243.2)
H17: at (41.5, -13.2, -103.1)
H18: at (-61.1, -107.5, 104.6)
H19: at (-216.0, -117.8, 21.3)
H20: at (-205.3, 82.6, 163.5)
H21: at (-217.1, 130.2, -5.4)
H22: at (-26.6, 317.8, -73.5)
H23: at (217.2, 377.8, 38.6)
H24: at (244.5, 195.9, 240.4)

SMILES: CC[C@@H](Cl)CCc1ccco1